## Geometry (computed, isolated molecules, Å, at the energy minimum)

32
C12H17NO2
C 2.716 -1.570 0.962
H -2.672 2.020 -3.707
C -2.944 1.828 -0.347
C 0.379 -1.005 0.227
H 3.421 -3.612 1.167
H 1.190 -2.950 0.315
C -3.226 2.223 -1.655
H 1.886 -1.986 -0.986
C 3.263 -0.198 0.589
H 3.638 -0.201 -0.437
H 2.324 -1.525 1.980
C -1.150 0.442 -1.132
N -0.086 -0.458 -0.937
H -4.210 2.508 2.557
H -1.674 0.625 0.929
O -0.087 -0.767 1.327
C -1.422 0.829 -2.442
C 3.805 -2.630 0.892
C -2.460 1.719 -2.691
H -3.595 0.907 2.086
H 4.627 -2.387 1.564
H 2.496 0.573 0.670
H 4.087 0.081 1.244
C -3.478 1.983 1.953
H -2.473 2.276 2.258
C 1.548 -1.952 0.053
C -1.909 0.940 -0.071
H 4.213 -2.699 -0.119
H -4.036 2.915 -1.830
O -3.738 2.365 0.614
H -0.829 0.438 -3.258
H 0.398 -0.731 -1.773

Structure: COc1cccc(NC(=O)CC(C)C)c1

27
C10H12N2O3
C -0.928 1.141 0.868
C 2.572 -1.737 -0.932
C 0.739 -0.449 -0.063
H -2.326 -4.248 -1.913
H -2.004 2.831 1.530
C 1.692 -2.700 -1.396
C 0.071 3.461 1.410
C 2.108 -0.609 -0.264
H -2.115 -3.325 -0.408
H -2.246 -2.472 -1.963
O -1.958 0.581 0.538
H -1.217 -1.254 -0.357
C -1.005 2.433 1.683
C -1.870 -3.369 -1.470
N 0.331 0.706 0.626
H -1.345 4.933 1.131
H 1.062 1.341 0.927
C 0.324 -2.529 -1.186
O -0.475 -3.516 -1.668
H 2.036 -3.581 -1.916
O 1.262 3.184 1.418
H -0.913 2.154 2.735
C -0.167 -1.408 -0.523
N -0.369 4.717 1.185
H 2.798 0.142 0.097
H 0.309 5.434 1.001
H 3.633 -1.861 -1.091

Structure: COc1cccc(NC(=O)CC(N)=O)c1

23
C9H10FNO2
C 0.255 3.387 0.381
C 1.187 1.296 0.976
H 2.933 -1.339 2.168
O 1.234 2.647 1.088
C 0.275 -0.768 0.162
C 1.243 -1.480 0.864
N -0.654 -1.513 -0.588
C 0.237 0.627 0.209
F -2.015 -3.427 -1.719
O -2.006 0.094 -1.529
H -0.550 -2.514 -0.559
H 2.883 1.146 2.269
H 1.261 -2.561 0.818
H 0.461 4.430 0.596
H -3.522 -2.087 -1.675
H -0.523 1.148 -0.344
H -0.751 3.135 0.720
H 0.328 3.212 -0.693
C 2.162 0.594 1.685
C 2.181 -0.788 1.621
C -1.682 -1.065 -1.344
C -2.492 -2.159 -2.015
H -2.448 -2.013 -3.091

Structure: COc1cccc(NC(=O)CF)c1

25
C9H12N2O2
H -1.053 0.952 -3.313
H 2.747 1.428 3.793
C -2.070 0.630 -3.088
H 1.154 2.646 2.761
H 1.235 -0.199 1.895
N 2.563 1.110 2.853
O 0.526 2.267 0.106
C 0.007 -0.646 0.283
C -0.778 -2.878 -0.138
C 0.975 1.542 0.977
C -1.462 -2.440 -1.259
H -2.038 -3.116 -1.873
C 1.838 2.124 2.092
O -2.105 -0.736 -2.715
H -0.618 0.863 -1.091
H 2.470 2.882 1.627
N 0.766 0.208 1.098
C -0.676 -0.182 -0.844
C -1.407 -1.090 -1.605
H -0.816 -3.922 0.138
H 3.456 0.910 2.426
C -0.042 -1.991 0.640
H -2.683 0.709 -3.979
H -2.481 1.265 -2.302
H 0.490 -2.338 1.516

Structure: COc1cccc(NC(=O)CN)c1